# Enthalpies of homolysis (computed, gas phase, 298.15 K, ±0.02 eV)

## COC(=O)c1ccccc1N

| bond | radicals formed | enthalpy of homolysis (eV) |
| --- | --- | --- |
| C-O | [CH3] + Nc1ccccc1C([O])=O | 3.828 |
| N-H | COC(=O)c1ccccc1[NH] + [H] | 4.137 |
| C-H | [CH2]OC(=O)c1ccccc1N + [H] | 4.296 |
| C-O | C[O] + Nc1ccccc1[C]=O | 4.324 |
| C-N | COC(=O)c1[c]cccc1 + [NH2] | 4.697 |
| C-C | CO[C]=O + Nc1[c]cccc1 | 4.837 |
| C-H | COC(=O)c1cc[c]cc1N + [H] | 4.870 |
| C-H | COC(=O)c1[c]cccc1N + [H] | 4.901 |
| C-H | COC(=O)c1ccc[c]c1N + [H] | 4.923 |
| C-H | COC(=O)c1c[c]ccc1N + [H] | 4.946 |

## COC(=O)c1ccccc1N(C)C

| bond | radicals formed | enthalpy of homolysis (eV) |
| --- | --- | --- |
| C-N | C[N]c1ccccc1C(=O)OC + [CH3] | 3.042 |
| C-O | [CH3] + CN(C)c1ccccc1C([O])=O | 3.394 |
| C-H | [CH2]N(C)c1ccccc1C(=O)OC + [H] | 3.916 |
| C-N | COC(=O)c1[c]cccc1 + C[N]C | 3.920 |
| C-O | C[O] + CN(C)c1ccccc1[C]=O | 4.202 |
| C-H | [CH2]OC(=O)c1ccccc1N(C)C + [H] | 4.294 |
| C-C | CO[C]=O + CN(C)c1[c]cccc1 | 4.397 |
| C-H | COC(=O)c1ccc[c]c1N(C)C + [H] | 4.851 |
| C-H | COC(=O)c1cc[c]cc1N(C)C + [H] | 4.855 |
| C-H | COC(=O)c1[c]cccc1N(C)C + [H] | 4.876 |
| C-H | COC(=O)c1c[c]ccc1N(C)C + [H] | 4.940 |

## COC(=O)c1ccccc1OC(C)=O

| bond | radicals formed | enthalpy of homolysis (eV) |
| --- | --- | --- |
| C-O | COC(=O)c1ccccc1[O] + C[C]=O | 3.465 |
| C-O | [CH3] + CC(=O)Oc1ccccc1C([O])=O | 3.797 |
| C-C | COC(=O)c1ccccc1O[C]=O + [CH3] | 4.134 |
| C-H | [CH2]C(=O)Oc1ccccc1C(=O)OC + [H] | 4.305 |
| C-H | [CH2]OC(=O)c1ccccc1OC(C)=O + [H] | 4.311 |
| C-O | COC(=O)c1[c]cccc1 + CC([O])=O | 4.319 |
| C-O | C[O] + CC(=O)Oc1ccccc1[C]=O | 4.323 |
| C-C | CO[C]=O + CC(=O)Oc1[c]cccc1 | 4.670 |
| C-H | COC(=O)c1cc[c]cc1OC(C)=O + [H] | 4.900 |
| C-H | COC(=O)c1[c]cccc1OC(C)=O + [H] | 4.918 |
| C-H | COC(=O)c1c[c]ccc1OC(C)=O + [H] | 4.927 |
| C-H | COC(=O)c1ccc[c]c1OC(C)=O + [H] | 4.990 |

## COC(=O)c1ccccc1S

| bond | radicals formed | enthalpy of homolysis (eV) |
| --- | --- | --- |
| S-H | COC(=O)c1ccccc1[S] + [H] | 3.677 |
| C-O | [CH3] + [O]C(=O)c1ccccc1S | 3.796 |
| C-S | COC(=O)c1[c]cccc1 + [SH] | 3.809 |
| C-O | C[O] + O=[C]c1ccccc1S | 4.297 |
| C-H | [CH2]OC(=O)c1ccccc1S + [H] | 4.311 |
| C-C | CO[C]=O + Sc1[c]cccc1 | 4.643 |
| C-H | COC(=O)c1[c]cccc1S + [H] | 4.886 |
| C-H | COC(=O)c1cc[c]cc1S + [H] | 4.891 |
| C-H | COC(=O)c1ccc[c]c1S + [H] | 4.910 |
| C-H | COC(=O)c1c[c]ccc1S + [H] | 4.929 |

## COc1ccccc1-c1ccccc1

| bond | radicals formed | enthalpy of homolysis (eV) |
| --- | --- | --- |
| C-O | [CH3] + [O]c1ccccc1-c1ccccc1 | 2.720 |
| C-H | [CH2]Oc1ccccc1-c1ccccc1 + [H] | 4.224 |
| C-O | C[O] + [c]1ccccc1-c1ccccc1 | 4.332 |
| C-H | COc1[c]cccc1-c1ccccc1 + [H] | 4.863 |
| C-H | COc1ccccc1-c1c[c]ccc1 + [H] | 4.876 |
| C-H | COc1ccccc1-c1[c]cccc1 + [H] | 4.881 |
| C-H | COc1ccc[c]c1-c1ccccc1 + [H] | 4.882 |
| C-H | COc1c[c]ccc1-c1ccccc1 + [H] | 4.883 |
| C-H | COc1ccccc1-c1cc[c]cc1 + [H] | 4.889 |
| C-H | COc1cc[c]cc1-c1ccccc1 + [H] | 4.925 |
| C-C | COc1[c]cccc1 + [c]1ccccc1 | 5.034 |

## COc1ccccc1Br

| bond | radicals formed | enthalpy of homolysis (eV) |
| --- | --- | --- |
| C-O | [CH3] + [O]c1ccccc1Br | 2.783 |
| C-Br | COc1[c]cccc1 + [Br] | 3.494 |
| C-H | [CH2]Oc1ccccc1Br + [H] | 4.251 |
| C-O | C[O] + Brc1[c]cccc1 | 4.407 |
| C-H | COc1[c]cccc1Br + [H] | 4.873 |
| C-H | COc1c[c]ccc1Br + [H] | 4.899 |
| C-H | COc1ccc[c]c1Br + [H] | 4.929 |
| C-H | COc1cc[c]cc1Br + [H] | 4.933 |